## Computed proton affinities (gas phase, 298.15 K, ±0.02 eV)

### C=CC1CC1C(=O)OC

ion formed,atom,proton affinity (eV)
C=CC1CC1C(=[OH+])OC,O,8.963

### C=CC1CC1C(N)=O

ion formed,atom,proton affinity (eV)
C=CC1CC1C(N)=[OH+],O,9.331

### C=CC1CC1C=O

ion formed,atom,proton affinity (eV)
C=CC1CC1C=[OH+],O,8.697